Molecules in contact (calculated, gas phase, best geometry found, against the relaxed molecules far apart, machine-learned potential, ±0.4 kJ/mol)

| pair | binding energy (kJ/mol) | closest contact |
| --- | --- | --- |
| ClC[C@@H]1CS1 with CC#N | 19.8 | H···N 2.63 Å |
| C=C/C=N/S with Nc1ccccc1 | 27.8 | N···H 2.20 Å |
| [C-]#N with CSC | 40.5 | N···H 2.33 Å |
| O=C=C/C=C/[SiH3] with O=c1cccc[nH]1 | 32.0 | H···O 2.23 Å |
| OC=O with O=c1cccc[nH]1 | 80.5 | H···O 1.59 Å |
| OC=O with Nc1ccccc1 | 45.6 | H···N 1.81 Å |
| CC(C=O)C=O with C=C | 10.5 | O···H 2.54 Å |
| CO[C@@](C)(O)[SiH3] with CSC | 30.2 | H···S 2.39 Å |
| CSC=C=CO with c1ccccc1 | 26.1 | H···C 2.47 Å |
| C1CO1 with O=c1cccc[nH]1 | 44.8 | O···H 1.84 Å |
| O=C/C=C/Cl with N | 19.5 | O···H 2.27 Å |
| CCOC(C)=O with CNC(C)=O | 28.1 | O···H 1.99 Å |